Proton affinities, calculated (isolated molecules, 298.15 K, ±0.5 kcal/mol):

NCC[N+](=O)[O-]:

| ion formed | atom | proton affinity (kcal/mol) |
| --- | --- | --- |
| [NH3+]CC[N+](=O)[O-] | N | 211.3 |

COC(C)=NCCO:

| ion formed | atom | proton affinity (kcal/mol) |
| --- | --- | --- |
| COC(C)=[NH+]CCO | N | 232.4 |
| C[OH+]C(C)=NCCO | O | 199.4 |

CC(C)COB(O)O:

| ion formed | atom | proton affinity (kcal/mol) |
| --- | --- | --- |
| CC(C)C[OH+]B(O)O | O | 193.3 |
| CC(C)COB(O)[OH2+] | O | 183.8 |